## Tautomers, computed (isolated molecules, 298.15 K, from a machine-learned potential, ±0.5 kcal/mol)

| tautomer A | tautomer B | ΔH (A to B) (kcal/mol) | ΔG (A to B) (kcal/mol) |
| --- | --- | --- | --- |
| C=C(O)OCSCCOC | COCCSCOC(C)=O | -25.1 | -25.9 |
| COCSC=C(O)O | COCSCC(=O)O | -17.4 | -17.5 |
| C=C(O)OCSCOC | COCSCOC(C)=O | -26.3 | -27.0 |
| CS(=O)(=O)CSC=C(O)O | CS(=O)(=O)CSCC(=O)O | -16.3 | -16.9 |
| CS(=O)(=O)CSC=C(N)O | CS(=O)(=O)CSCC(N)=O | -16.3 | -16.5 |
| CS(=O)(=O)CSCC(=N)O | CS(=O)(=O)CSCC(N)=O | -13.3 | -13.1 |
| CS(=O)(=O)CSC=[N+]([O-])O | CS(=O)(=O)CSC[N+](=O)[O-] | -11.4 | -11.4 |